# Bond dissociation enthalpies of O=C(O)N1CCN(S)CC1, calculated (gas phase, 298.15 K, machine-learned potential, ±0.02 eV)

bond	radicals formed	bond dissociation enthalpy (eV)
N-S	O=C(O)N1CC[N]CC1 + sulfanyl radical, [SH]	2.733
S-H	O=C(O)N1CCN([S])CC1 + hydrogen atom, [H]	3.085
C-H	O=C(O)N1[CH]CN(S)CC1 + hydrogen atom, [H]	4.124
C-H	O=C(O)N1C[CH]N(S)CC1 + hydrogen atom, [H]	4.125
C-N	O=[C]O + SN1CC[N]CC1	4.228
C-O	O=[C]N1CCN(S)CC1 + hydroxyl radical, [OH]	4.685
O-H	[O]C(=O)N1CCN(S)CC1 + hydrogen atom, [H]	4.699